## Enthalpies of isomers (calculated, isolated molecules, 298.15 K)

### C10H11FN6S (±0.8 kcal/mol)

isomer                                relative enthalpy (kcal/mol)
C=Cc1c(N)nn(/C=C/c2cn[nH]n2)c1SCF     0.0
CN(C)[C@@H](/N=N/c1ccc(F)nn1)c1nccs1  16.5

### C6H6BrClS (±0.4 kcal/mol)

isomer                relative enthalpy (kcal/mol)
ClC[C@@H](Br)c1cccs1  0.0
Cl[C@@H](Br)Cc1cccs1  2.2

### C12H9ClO2 (±0.2 kcal/mol)

isomer                         relative enthalpy (kcal/mol)
C#CCC(=O)/C=C(\O)c1ccc(Cl)cc1  0.0
C#CCC(=O)/C=C(/O)c1ccc(Cl)cc1  13.7

### C13H17N (±0.2 kcal/mol)

isomer                  relative enthalpy (kcal/mol)
C=CCC/C(Cc1ccccc1)=N\C  0.0
C=CCC/C(Cc1ccccc1)=N/C  0.7

### C15H26O2S (±0.3 kcal/mol)

isomer                                         relative enthalpy (kcal/mol)
C1CC[C@@H](S[C@@H]2CCC[C@@H]3CCOC[C@H]3C2)OC1  0.0
C1CC[C@@H](S[C@H]2CCC[C@@H]3CCOC[C@@H]3C2)OC1  3.1
C1CC[C@@H](S[C@@H]2CCC[C@H]3CCOC[C@@H]3C2)OC1  7.5
C1CC[C@@H](S[C@@H]2CCC[C@H]3CCOC[C@H]3C2)OC1   9.5

### C6H12N2OS (±0.5 kcal/mol)

isomer                 relative enthalpy (kcal/mol)
CSC[C@@](O)(C#N)N(C)C  0.0
COC[C@@](N)(C#N)CSC    2.2

### C5H9NO2 (±0.4 kcal/mol)

isomer                  relative enthalpy (kcal/mol)
C/C=C/[C@@H](O)C(N)=O   0.0
C/N=C(/C)OC(C)=O        1.3
C/C(=C/CO)C(N)=O        2.3
C[C@@H]1N[C@H]1CC(=O)O  9.1
COC(=O)/C=C/CN          11.8
COC/C=C/C(N)=O          13.8
NC/C=C/C(=O)CO          20.4
COCC(=N)C(C)=O          22.5
N#CCOCCCO               25.8
C=NC(=O)CCOC            28.1
C=NOC(=O)CCC            36.2
CCC/C=C/[N+](=O)[O-]    73.3

### C5H3F3N2O2 (±0.5 kcal/mol)

isomer                      relative enthalpy (kcal/mol)
O=C(O)c1nc(C(F)(F)F)c[nH]1  0.0
NC(=O)c1nc(C(F)(F)F)co1     14.5
NC(=O)c1coc(C(F)(F)F)n1     15.8